Geometry, computed (isolated molecules, Å, at the energy minimum)

20
C7H10N2S
H 2.588 0.050 2.166
C 1.920 -0.372 1.416
H 0.824 1.761 2.756
H -2.254 -0.847 -4.204
N -0.754 0.070 -2.422
C 0.053 0.575 -1.482
C 0.977 0.702 0.876
H 2.525 -0.803 0.619
N -0.761 -0.868 0.208
C -1.563 -0.907 -2.034
H 1.342 -1.172 1.877
H 1.570 1.482 0.393
S -2.664 -1.629 -3.201
C 0.063 0.120 -0.169
H 0.714 1.373 -1.795
H -0.492 2.114 1.631
H -2.232 -2.173 -0.410
H -0.453 0.568 2.483
C -1.565 -1.376 -0.714
C 0.163 1.329 2.006

Structure: CC(C)c1cnc(S)cn1

16
C6H7BrN2
C -0.789 0.352 -1.227
N -1.451 1.513 -1.181
C -1.095 2.335 -0.219
C 0.213 0.023 -0.320
H 0.776 -1.659 1.762
H 0.178 2.739 1.479
C -0.092 2.036 0.704
Br -1.988 3.995 -0.092
H 1.103 -3.110 0.809
C 0.550 -2.173 0.831
C 0.927 -1.294 -0.359
H -1.069 -0.332 -2.017
H 0.696 -1.802 -1.296
H -0.515 -2.403 0.819
N 0.557 0.881 0.652
H 2.000 -1.101 -0.346

Structure: CCc1cnc(Br)cn1

19
C7H8N2O2
N 0.624 -0.476 -0.971
C -0.828 -0.118 0.881
O -3.207 2.332 -1.152
H 1.373 -2.516 0.510
H 0.719 -1.895 2.023
H 0.075 0.549 -2.689
H -3.144 1.948 -0.261
C 2.543 -0.927 1.377
O -1.959 2.158 -2.992
C 1.206 -1.609 1.091
C -0.169 0.346 -1.655
C -2.168 1.863 -1.848
C -1.284 0.935 -1.072
H 3.211 -1.600 1.910
H -1.091 -0.314 1.912
N -1.619 0.704 0.198
C 0.298 -0.713 0.306
H 2.400 -0.035 1.986
H 3.019 -0.631 0.445

Structure: CCc1cnc(C(=O)O)cn1

28
C10H16N2
H -0.315 -2.791 -1.104
H -0.225 3.432 -2.287
C 0.308 -0.505 0.179
C -0.197 1.988 -0.726
H -2.198 4.713 -1.406
H 2.752 -1.620 0.700
C -0.510 3.363 -1.237
H 0.680 -3.080 2.457
H -0.062 0.414 2.100
H 1.177 -1.407 2.693
C -0.389 -2.871 -0.022
H -2.613 3.013 -1.636
H 2.250 -3.307 0.541
H 0.094 4.081 -0.682
C -1.989 3.700 -1.065
C 2.025 -2.285 0.234
C 0.470 -2.050 2.168
H -1.414 -2.640 0.272
C -0.009 0.554 1.030
H 2.134 -2.211 -0.846
C 0.122 0.932 -1.579
H -2.269 3.622 -0.016
N -0.261 1.788 0.592
H -0.172 -3.899 0.271
C 0.599 -1.917 0.654
N 0.371 -0.298 -1.143
H 0.177 1.090 -2.650
H -0.537 -1.808 2.509

Structure: CCc1cnc(C(C)(C)C)cn1

21
C8H10N2O
H -1.106 -1.798 -3.350
C -1.110 -2.595 -2.608
C 0.235 2.087 2.814
H -1.493 1.616 -0.477
H -0.277 3.090 0.966
H 1.445 2.789 1.177
O 0.908 -3.278 -1.531
C 1.204 -0.926 -0.027
C 0.351 1.109 0.517
H 0.962 1.357 3.166
C 0.134 -1.152 -0.893
H 0.348 2.998 3.397
H -0.763 1.688 2.992
C -0.716 0.873 -0.351
C 0.051 -2.430 -1.672
N -0.833 -0.248 -1.058
N 1.318 0.197 0.677
H 1.975 -1.675 0.085
H -1.038 -3.565 -3.090
H -2.047 -2.505 -2.062
C 0.452 2.365 1.328

Structure: CCc1cnc(C(C)=O)cn1

23
C9H12N2
N -0.240 1.659 -0.078
H -2.596 1.360 2.450
C 0.060 0.888 -1.117
H -2.244 2.928 3.182
C 0.229 -0.233 1.266
H 2.329 -2.398 -1.082
H 0.300 -0.687 2.247
N 0.530 -1.008 0.225
C 0.448 -0.448 -0.984
H 2.504 -2.454 -2.906
H -0.035 -3.101 -1.252
C 0.433 -2.738 -2.154
H 0.089 -3.174 -3.079
H -2.300 2.764 1.423
H -0.216 1.439 3.233
C -2.006 2.271 2.348
C 1.861 -2.313 -2.051
C 0.778 -1.269 -2.166
C -0.514 1.950 2.316
H 0.058 2.877 2.257
H -0.004 1.341 -2.099
C -0.156 1.099 1.135
H 0.694 -0.754 -3.112

Structure: CCc1cnc(C2CC2)cn1